# Computed dissociation curves (gas phase, molecules kept rigid in the shapes that they have in contact, zero with the same shapes far apart, ±0.4 kJ/mol)

## CCCC=O and C=O, O···C

| distance (Å) | energy (kJ/mol) |
| --- | --- |
| 2.42 | -9 |
| 2.62 | -16 |
| 2.82 | -18 |
| 3.02 | -17 |
| 3.22 | -15 |
| 3.52 | -12 |
| 3.82 | -9 |
| 4.32 | -6 |
| 4.82 | -4 |
| 5.82 | -2 |
| 6.82 | -1 |
| 8.82 | -1 |

## O=C(CBr)NO and CBr, Br···Br

| distance (Å) | energy (kJ/mol) |
| --- | --- |
| 3.70 | -12 |
| 3.90 | -20 |
| 4.10 | -21 |
| 4.30 | -20 |
| 4.50 | -18 |
| 4.80 | -14 |
| 5.10 | -11 |
| 5.60 | -6 |
| 6.10 | -4 |
| 7.10 | -2 |
| 8.10 | -1 |
| 10.10 | 0 |